**Calculated bond dissociation enthalpies (gas phase, 298.15 K, some bonds left out, machine-learned potential, ±0.7 kcal/mol)**

C#Cc1cccc(OCOC)c1:

bond: radicals formed; bond dissociation enthalpy (kcal/mol)
- C-C: [C]#C + COCOc1c[c]ccc1; 139.4
- C-O: C#Cc1c[c]ccc1 + COC[O]; 100.6
- C-O: C#Cc1cccc([O])c1 + [CH2]OC; 70.3
- C-O: C#Cc1cccc(O[CH2])c1 + C[O]; 89.5
- C-O: C#Cc1cccc(OC[O])c1 + [CH3]; 84.3
- C-H: [C]#Cc1cccc(OCOC)c1 + [H]; 130.4
- C-H: C#Cc1[c]ccc(OCOC)c1 + [H]; 114.8
- C-H: C#Cc1c[c]cc(OCOC)c1 + [H]; 112.8
- C-H: C#Cc1cc[c]c(OCOC)c1 + [H]; 113.6
- C-H: C#Cc1cccc(O[CH]OC)c1 + [H]; 97.7
- C-H: C#Cc1cccc(OCO[CH2])c1 + [H]; 97.7
- C-H: C#Cc1[c]c(OCOC)ccc1 + [H]; 114.6

C=CC(B(O)O)=C(Cl)c1nnnc(C(F)(F)F)c1C(F)(F)Cl:

- C-C: [CH]=C + OB(O)[C]=C(Cl)c1nnnc(C(F)(F)F)c1C(F)(F)Cl; 109.8
- C-B: C=C[C]=C(Cl)c1nnnc(C(F)(F)F)c1C(F)(F)Cl + O[B]O; 107.6
- B-O: C=CC([B]O)=C(Cl)c1nnnc(C(F)(F)F)c1C(F)(F)Cl + [OH]; 149.8
- C-Cl: C=CC(=[C]c1nnnc(C(F)(F)F)c1C(F)(F)Cl)B(O)O + [Cl]; 83.3
- C-C: C=CC(=[C]Cl)B(O)O + FC(F)(F)c1nnn[c]c1C(F)(F)Cl; 106.5
- C-C: C=CC(B(O)O)=C(Cl)c1nnn[c]c1C(F)(F)Cl + F[C](F)F; 96.3
- C-F: C=CC(B(O)O)=C(Cl)c1nnnc([C](F)F)c1C(F)(F)Cl + [F]; 115.1
- C-C: C=CC(B(O)O)=C(Cl)c1[c]c(C(F)(F)F)nnn1 + F[C](F)Cl; 90.2
- C-F: C=CC(B(O)O)=C(Cl)c1nnnc(C(F)(F)F)c1[C](F)Cl + [F]; 101.7
- C-Cl: C=CC(B(O)O)=C(Cl)c1nnnc(C(F)(F)F)c1[C](F)F + [Cl]; 69.3
- C-H: [CH]=CC(B(O)O)=C(Cl)c1nnnc(C(F)(F)F)c1C(F)(F)Cl + [H]; 108.8
- C-H: C=[C]C(B(O)O)=C(Cl)c1nnnc(C(F)(F)F)c1C(F)(F)Cl + [H]; 95.5
- O-H: C=CC(B([O])O)=C(Cl)c1nnnc(C(F)(F)F)c1C(F)(F)Cl + [H]; 116.7

C=CC(SC=Cc1ccccc1)C1CC1:

- C-C: [CH]=C + [CH](SC=Cc1ccccc1)C1CC1; 93.5
- C-S: C=C[CH]C1CC1 + [S]C=Cc1ccccc1; 49.1
- C-S: C=CC([S])C1CC1 + [CH]=Cc1ccccc1; 87.6
- C-C: [CH]=CSC(C=C)C1CC1 + [c]1ccccc1; 117.0
- C-C: C=C[CH]SC=Cc1ccccc1 + [CH]1CC1; 81.5
- C-H: [CH]=CC(SC=Cc1ccccc1)C1CC1 + [H]; 111.4
- C-H: C=[C]C(SC=Cc1ccccc1)C1CC1 + [H]; 108.3
- C-H: C=C[C](SC=Cc1ccccc1)C1CC1 + [H]; 81.3
- C-H: C=CC(S[C]=Cc1ccccc1)C1CC1 + [H]; 103.0
- C-H: C=CC(SC=[C]c1ccccc1)C1CC1 + [H]; 102.7
- C-H: C=CC(SC=Cc1[c]cccc1)C1CC1 + [H]; 110.5
- C-H: C=CC(SC=Cc1c[c]ccc1)C1CC1 + [H]; 112.5
- C-H: C=CC(SC=Cc1cc[c]cc1)C1CC1 + [H]; 112.9
- C-H: C=CC(SC=Cc1ccccc1)[C]1CC1 + [H]; 107.5
- C-H: C=CC(SC=Cc1ccccc1)C1[CH]C1 + [H]; 109.3

CSC1c2c(ncn2C=C(O)C#Cc2conn2)CCC1F:

- C-S: [CH3] + OC(C#Cc1conn1)=Cn1cnc2c1C([S])C(F)CC2; 74.2
- C-S: C[S] + OC(C#Cc1conn1)=Cn1cnc2c1[CH]C(F)CC2; 60.1
- C-N: CSC1C2=C(CCC1F)N=C[N]2 + [CH]=C(O)C#Cc1conn1; 94.2
- C-O: CSC1c2c(ncn2C=[C]C#Cc2conn2)CCC1F + [OH]; 97.3
- C-C: [C]#CC(O)=Cn1cnc2c1C(SC)C(F)CC2 + [c]1conn1; 135.1
- C-F: CSC1[CH]CCc2ncn(C=C(O)C#Cc3conn3)c21 + [F]; 113.1
- C-H: [CH2]SC1c2c(ncn2C=C(O)C#Cc2conn2)CCC1F + [H]; 94.7
- C-H: CS[C]1c2c(ncn2C=C(O)C#Cc2conn2)CCC1F + [H]; 83.5
- C-H: CSC1c2c(n[c]n2C=C(O)C#Cc2conn2)CCC1F + [H]; 117.1
- C-H: CSC1c2c(ncn2[C]=C(O)C#Cc2conn2)CCC1F + [H]; 108.9
- O-H: CSC1c2c(ncn2C=C([O])C#Cc2conn2)CCC1F + [H]; 78.1
- C-H: CSC1c2c(ncn2C=C(O)C#Cc2conn2)[CH]CC1F + [H]; 88.9
- C-H: CSC1c2c(ncn2C=C(O)C#Cc2conn2)C[CH]C1F + [H]; 100.8
- C-H: CSC1[C](F)CCc2ncn(C=C(O)C#Cc3conn3)c21 + [H]; 98.4